**Enthalpies of homolysis, computed (gas phase, 298.15 K, some bonds left out, ±0.5 kcal/mol)**

**C=COC(C=C)OC**

bond: radicals formed; enthalpy of homolysis (kcal/mol)
C-O: C=C[O] + C=C[CH]OC; 52.7
C-O: C=C[CH]OC=C + methoxy radical (C[O]); 74.9
C-O: C=COC([O])C=C + methyl radical ([CH3]); 84.5
C-H: C=CO[C](C=C)OC + hydrogen atom ([H]); 85.0
C-H: [CH2]OC(C=C)OC=C + hydrogen atom ([H]); 97.6
C-O: vinyl radical ([CH]=C) + C=CC([O])OC; 99.5
C-C: C=CO[CH]OC + vinyl radical ([CH]=C); 99.8
C-H: C=[C]OC(C=C)OC + hydrogen atom ([H]); 110.0
C-H: C=[C]C(OC)OC=C + hydrogen atom ([H]); 111.0
C-H: [CH]=CC(OC)OC=C + hydrogen atom ([H]); 111.7
C-H: [CH]=COC(C=C)OC + hydrogen atom ([H]); 114.1

**CC(=O)C1CCSC(O)(S)O1**

C-S: CC(=O)C1CCS[C](O)O1 + sulfanyl radical ([SH]); 68.2
C-C: acetyl radical (C[C]=O) + OC1(S)O[CH]CCS1; 81.1
S-H: CC(=O)C1CCSC(O)([S])O1 + hydrogen atom ([H]); 83.8
C-C: methyl radical ([CH3]) + O=[C]C1CCSC(O)(S)O1; 86.5
C-O: CC(=O)C1CCS[C](S)O1 + hydroxyl radical ([OH]); 91.4
C-H: CC(=O)C1C[CH]SC(O)(S)O1 + hydrogen atom ([H]); 94.0
C-H: [CH2]C(=O)C1CCSC(O)(S)O1 + hydrogen atom ([H]); 96.5
C-H: CC(=O)C1[CH]CSC(O)(S)O1 + hydrogen atom ([H]); 100.7

**CN(C)C(=O)Cc1ccccc1**

C-C: CN(C)[C]=O + benzyl radical ([CH2]c1ccccc1); 73.0
C-H: CN(C)C(=O)[CH]c1ccccc1 + hydrogen atom ([H]); 86.8
C-N: methyl radical ([CH3]) + C[N]C(=O)Cc1ccccc1; 88.3
C-N: C[N]C + O=[C]Cc1ccccc1; 91.0
C-H: [CH2]N(C)C(=O)Cc1ccccc1 + hydrogen atom ([H]); 92.4
C-C: [CH2]C(=O)N(C)C + phenyl radical ([c]1ccccc1); 99.9
C-H: CN(C)C(=O)Cc1[c]cccc1 + hydrogen atom ([H]); 112.4
C-H: CN(C)C(=O)Cc1c[c]ccc1 + hydrogen atom ([H]); 112.5
C-H: CN(C)C(=O)Cc1cc[c]cc1 + hydrogen atom ([H]); 112.9

**CC(C)(C)C1CCCC(c2ccccc2)O1**

C-C: tert-butyl radical (C[C](C)C) + [CH]1CCCC(c2ccccc2)O1; 84.9
C-H: CC(C)(C)C1CCC[C](c2ccccc2)O1 + hydrogen atom ([H]); 85.0
C-C: methyl radical ([CH3]) + C[C](C)C1CCCC(c2ccccc2)O1; 87.6
C-H: CC(C)(C)[C]1CCCC(c2ccccc2)O1 + hydrogen atom ([H]); 95.3
C-H: CC(C)(C)C1C[CH]CC(c2ccccc2)O1 + hydrogen atom ([H]); 98.9
C-H: CC(C)(C)C1[CH]CCC(c2ccccc2)O1 + hydrogen atom ([H]); 100.0
C-C: CC(C)(C)C1CCC[CH]O1 + phenyl radical ([c]1ccccc1); 100.7
C-H: CC(C)(C)C1CC[CH]C(c2ccccc2)O1 + hydrogen atom ([H]); 100.9
C-H: [CH2]C(C)(C)C1CCCC(c2ccccc2)O1 + hydrogen atom ([H]); 101.9
C-H: CC(C)(C)C1CCCC(c2c[c]ccc2)O1 + hydrogen atom ([H]); 112.4
C-H: CC(C)(C)C1CCCC(c2[c]cccc2)O1 + hydrogen atom ([H]); 112.4
C-H: CC(C)(C)C1CCCC(c2cc[c]cc2)O1 + hydrogen atom ([H]); 112.8

**CC(=O)NC(N)C(=O)OCCO**

C-N: CC(=O)N[CH]C(=O)OCCO + amino radical ([NH2]); 73.8
C-N: CC([NH])=O + N[CH]C(=O)OCCO; 80.1
C-H: CC(=O)N[C](N)C(=O)OCCO + hydrogen atom ([H]); 83.5
C-C: CC(=O)N[CH]N + O=[C]OCCO; 87.9
C-C: [CH2]OC(=O)C(N)NC(C)=O + [CH2]O; 89.1
C-C: methyl radical ([CH3]) + NC(N[C]=O)C(=O)OCCO; 89.7
C-O: CC(=O)NC(N)C([O])=O + [CH2]CO; 93.3
C-H: CC(=O)NC(N)C(=O)OC[CH]O + hydrogen atom ([H]); 94.3
C-H: [CH2]C(=O)NC(N)C(=O)OCCO + hydrogen atom ([H]); 98.4
C-O: [CH2]COC(=O)C(N)NC(C)=O + hydroxyl radical ([OH]); 98.9
C-N: acetyl radical (C[C]=O) + [NH]C(N)C(=O)OCCO; 99.5
C-H: CC(=O)NC(N)C(=O)O[CH]CO + hydrogen atom ([H]); 100.4
N-H: CC(=O)NC([NH])C(=O)OCCO + hydrogen atom ([H]); 102.3
C-O: CC(=O)NC(N)[C]=O + [O]CCO; 102.8
O-H: CC(=O)NC(N)C(=O)OCC[O] + hydrogen atom ([H]); 108.9
N-H: CC(=O)[N]C(N)C(=O)OCCO + hydrogen atom ([H]); 110.3

**CCc1cccnc1C(C)=O**

C-C: methyl radical ([CH3]) + [CH2]c1cccnc1C(C)=O; 78.0
C-C: CCc1cccnc1[C]=O + methyl radical ([CH3]); 87.0
C-H: C[CH]c1cccnc1C(C)=O + hydrogen atom ([H]); 88.0
C-C: CCc1[c]nccc1 + acetyl radical (C[C]=O); 91.7
C-H: [CH2]C(=O)c1ncccc1CC + hydrogen atom ([H]); 95.7
C-H: [CH2]Cc1cccnc1C(C)=O + hydrogen atom ([H]); 101.9
C-C: ethyl radical ([CH2]C) + CC(=O)c1[c]cccn1; 102.9
C-H: CCc1cc[c]nc1C(C)=O + hydrogen atom ([H]); 107.5
C-H: CCc1[c]ccnc1C(C)=O + hydrogen atom ([H]); 112.0
C-H: CCc1c[c]cnc1C(C)=O + hydrogen atom ([H]); 113.1

**Nc1nc2ccc(Cl)cc2[nH]1**

N-H: NC1=Nc2ccc(Cl)cc2[N]1 + hydrogen atom ([H]); 86.6
N-H: [NH]c1nc2ccc(Cl)cc2[nH]1 + hydrogen atom ([H]); 87.1
C-Cl: Nc1nc2cc[c]cc2[nH]1 + chlorine atom ([Cl]); 97.2
C-N: amino radical ([NH2]) + Clc1ccc2n[c][nH]c2c1; 112.0
C-H: Nc1nc2c[c]c(Cl)cc2[nH]1 + hydrogen atom ([H]); 114.6
C-H: Nc1nc2[c]cc(Cl)cc2[nH]1 + hydrogen atom ([H]); 114.7
C-H: Nc1nc2ccc(Cl)[c]c2[nH]1 + hydrogen atom ([H]); 115.1

**CC(=O)C1CCCC(O)C1**

C-C: acetyl radical (C[C]=O) + OC1C[CH]CCC1; 82.0
C-C: methyl radical ([CH3]) + O=[C]C1CCCC(O)C1; 83.9
C-H: CC(=O)[C]1CCCC(O)C1 + hydrogen atom ([H]); 88.5
C-H: CC(=O)C1CCC[C](O)C1 + hydrogen atom ([H]); 94.0
C-H: [CH2]C(=O)C1CCCC(O)C1 + hydrogen atom ([H]); 95.6
C-O: CC(=O)C1C[CH]CCC1 + hydroxyl radical ([OH]); 95.7
C-H: CC(=O)C1[CH]C(O)CCC1 + hydrogen atom ([H]); 98.3
C-H: CC(=O)C1[CH]CCC(O)C1 + hydrogen atom ([H]); 98.9
C-H: CC(=O)C1C[CH]CC(O)C1 + hydrogen atom ([H]); 98.9
C-H: CC(=O)C1CC[CH]C(O)C1 + hydrogen atom ([H]); 99.9
O-H: CC(=O)C1CCCC([O])C1 + hydrogen atom ([H]); 105.8